Tautomers, computed (gas phase, 298.15 K, ±0.5 kcal/mol)

tautomer A,tautomer B,ΔH (A to B) (kcal/mol),ΔG (A to B) (kcal/mol)
CSN1CCC(C(=O)O)CC1,CSN1CCC(=C(O)O)CC1,26.8,25.9
CSN1CCC(C(C)=O)CC1,C=C(O)C1CCN(SC)CC1,11.0,11.6
CSN1CCC(C(C)=O)CC1,CSN1CCC(=C(C)O)CC1,11.4,11.3
CSN1CCC(C=O)CC1,CSN1CCC(=CO)CC1,7.4,7.5
CSN1CCC(NC(C)=O)CC1,CSN1CCC(N=C(C)O)CC1,13.4,14.0
CSN1CCC(NC(C)=O)CC1,C=C(O)NC1CCN(SC)CC1,24.8,25.8
CSN1CCC(OC(C)=O)CC1,C=C(O)OC1CCN(SC)CC1,26.5,27.2
N#CC1CCN(C(N)=O)CC1,N#CC1CCN(C(=N)O)CC1,14.9,15.1
N#CN1CCC(C(=O)O)CC1,N#CN1CCC(=C(O)O)CC1,25.1,24.7
NC(=O)C1CCN(C(=O)O)CC1,NC(O)=C1CCN(C(=O)O)CC1,23.4,23.8
NC(=O)C1CCN(C(=O)O)CC1,N=C(O)C1CCN(C(=O)O)CC1,11.4,12.0